**Isomers of C13H14O3 (calculated, gas phase, 298.15 K, ±1.1 kJ/mol)**

isomer: ΔH relative to the lowest isomer listed (kJ/mol)
Cc1ccc([C@@H](O)/C=C\C(=O)[C@@H]2CO2)cc1: 3
Cc1ccc([C@@H](O)/C=C\C(=O)[C@H]2CO2)cc1: 4
Cc1ccc([C@@H](O)/C=C/C(=O)[C@H]2CO2)cc1: 4
Cc1ccc([C@@H](O)/C=C/C(=O)[C@@H]2CO2)cc1: 0